## Enthalpies of isomers (computed, isolated molecules, 298.15 K)

### C3H8N2O3 (±1.5 kJ/mol)

{"isomer": "N[C@@H](NCO)C(=O)O", "enthalpy_above_the_lowest_of_these_kj_per_mol": 0.0}
{"isomer": "NN[C@@H](CO)C(=O)O", "enthalpy_above_the_lowest_of_these_kj_per_mol": 91.3}
{"isomer": "CON(CN)C(=O)O", "enthalpy_above_the_lowest_of_these_kj_per_mol": 145.7}

### C9H13NO (±0.9 kJ/mol)

{"isomer": "C=C/C=C/N[C@@H](C=C)[C@H]1CO1", "enthalpy_above_the_lowest_of_these_kj_per_mol": 0.0}
{"isomer": "C=C/C=C/N[C@@H](C=C)[C@@H]1CO1", "enthalpy_above_the_lowest_of_these_kj_per_mol": 0.4}
{"isomer": "C=C/C=C\\N[C@@H](C=C)[C@H]1CO1", "enthalpy_above_the_lowest_of_these_kj_per_mol": 2.7}
{"isomer": "C=C/C=C\\N[C@@H](C=C)[C@@H]1CO1", "enthalpy_above_the_lowest_of_these_kj_per_mol": 4.1}

### C7H11N3O (±2 kJ/mol)

{"isomer": "CN(C)c1cnc(CO)nc1", "enthalpy_above_the_lowest_of_these_kj_per_mol": 0.0}
{"isomer": "CN(C)c1ccc(CO)nn1", "enthalpy_above_the_lowest_of_these_kj_per_mol": 67.8}